## Calculated conformers of C=C[C@H]1C=CCC[C@H]1CC (isolated molecules, atoms numbered as in the SMILES, hydrogens last, ±0.4 kJ/mol)

conformer: shape | ΔE (kJ/mol)
- 1: C1-C2-C3-C4 112°; C7-C8-C9-C10 -175° | 0.00
- 2: C1-C2-C3-C4 -17°; C7-C8-C9-C10 -177° | 0.43
- 3: C1-C2-C3-C4 126°; C7-C8-C9-C10 -55° | 5.49
- 4: C1-C2-C3-C4 -11°; C7-C8-C9-C10 -56° | 5.89
- 5: C1-C2-C3-C4 114°; C7-C8-C9-C10 42° | 10.33